## Reaction enthalpies from bond strengths (calculated, gas phase, 298.15 K, bond dissociation enthalpies in kJ/mol, ±3 kJ/mol)

CSC1CN(S(C)(=O)=O)CCO1 + chloromethane, CCl -> dimethyl sulfide, CSC + CS(=O)(=O)N1CCOC(Cl)C1: ΔH -5.8 kJ/mol
  broken: S-C in CSC1CN(S(C)(=O)=O)CCO1 300.4, C-Cl in chloromethane, CCl 349.7
  formed: S-C in dimethyl sulfide, CSC 304.5, C-Cl in CS(=O)(=O)N1CCOC(Cl)C1 351.4

NCCC=NCC=O + bromine, BrBr -> NCCBr + O=CCN=CBr: ΔH -26.4 kJ/mol
  broken: C-C in NCCC=NCC=O 387.8, Br-Br in bromine, BrBr 192.5
  formed: C-Br in NCCBr 302.4, C-Br in O=CCN=CBr 304.3

NC(=O)C(CBr)C(=O)NCc1ccccc1 + hydrogen sulfide, S -> SCBr + NC(=O)CC(=O)NCc1ccccc1: ΔH 33.7 kJ/mol
  broken: C-C in NC(=O)C(CBr)C(=O)NCc1ccccc1 343.8, S-H in hydrogen sulfide, S 380.5
  formed: C-S in SCBr 302.5, C-H in NC(=O)CC(=O)NCc1ccccc1 388.1

NCc1ccncc1Br + chloromethane, CCl -> ethylamine, CCN + Clc1ccncc1Br: ΔH 12.1 kJ/mol
  broken: C-C in NCc1ccncc1Br 407.7, C-Cl in chloromethane, CCl 349.7
  formed: C-C in ethylamine, CCN 345.1, C-Cl in Clc1ccncc1Br 400.2

CNc1cccc(Cc2ccccc2)c1 + hydrogen sulfide, S -> SCc1ccccc1 + CNc1ccccc1: ΔH 29.3 kJ/mol
  broken: C-C in CNc1cccc(Cc2ccccc2)c1 379.0, S-H in hydrogen sulfide, S 380.5
  formed: C-S in SCc1ccccc1 260.7, C-H in CNc1ccccc1 469.5

COP(=O)(OC)OCCCCC(F)(F)F + hydrogen sulfide, S -> COP(=O)(OC)OCCCS + CC(F)(F)F: ΔH 8.4 kJ/mol
  broken: C-C in COP(=O)(OC)OCCCCC(F)(F)F 390.1, S-H in hydrogen sulfide, S 380.5
  formed: C-S in COP(=O)(OC)OCCCS 318.2, C-H in CC(F)(F)F 444.0